**Conformers, computed (gas phase, atoms numbered as in the SMILES, hydrogens last, ±0.4 kJ/mol)**

NN[C@]1(Nc2cc(O)n[nH]2)CNC[C@@H]2CCO[C@@H]21:

conformer	shape	energy above the lowest (kJ/mol)
1	H19-N1-N2-C3 33°; N1-N2-C3-N4 179°; N2-C3-N4-C5 -74°; C3-N4-C5-C6 -131°; C6-C7-O8-H24 -180°; N2 on C3 equatorial; N4 on C3 axial; C15 on C14 equatorial; O17 on C18 axial; hydrogen bond N1-H···O17 2.06 Å	0.0
2	H19-N1-N2-C3 -163°; N1-N2-C3-N4 171°; N2-C3-N4-C5 -74°; C3-N4-C5-C6 -133°; C6-C7-O8-H24 179°; N2 on C3 equatorial; N4 on C3 axial; C15 on C14 equatorial; O17 on C18 axial; hydrogen bond N1-H···O17 2.25 Å	3.3
3	H19-N1-N2-C3 10°; N1-N2-C3-N4 -46°; N2-C3-N4-C5 -62°; C3-N4-C5-C6 -110°; C6-C7-O8-H24 179°; N2 on C3 equatorial; N4 on C3 axial; C15 on C14 equatorial; O17 on C18 axial	6.3
4	H19-N1-N2-C3 -79°; N1-N2-C3-N4 -49°; N2-C3-N4-C5 -63°; C3-N4-C5-C6 -143°; C6-C7-O8-H24 -180°; hydrogen bond N1-H···O17 2.19 Å	14.4
5	H19-N1-N2-C3 -82°; N1-N2-C3-N4 61°; N2-C3-N4-C5 -163°; C3-N4-C5-C6 -87°; C6-C7-O8-H24 -180°; N2 on C3 axial; N4 on C3 equatorial; C15 on C14 axial; O17 on C18 equatorial	17.1

ON[C@H]1C[C@H]2C[C@H](Cl)N[C@]2(C(F)(F)F)N1C#C[C@H]1CCCO1:

conformer	shape	energy above the lowest (kJ/mol)
1	H23-O1-N2-C3 112°; O1-N2-C3-C4 151°; N9-C10-C11-F12 179°; hydrogen bond O1-H···O22 2.03 Å	0.0
2	H23-O1-N2-C3 128°; O1-N2-C3-C4 -65°; N9-C10-C11-F12 163°	4.7
3	H23-O1-N2-C3 -50°; O1-N2-C3-C4 -64°; N9-C10-C11-F12 48°	5.5
4	H23-O1-N2-C3 127°; O1-N2-C3-C4 -65°; N9-C10-C11-F12 42°	8.1
5	H23-O1-N2-C3 128°; O1-N2-C3-C4 -65°; N9-C10-C11-F12 -74°	14.3

ON[C@H]1C[C@@H]2C[C@H](Cl)N[C@]2(C(F)(F)F)N1C#C[C@@H]1CCCO1:

conformer	shape	energy above the lowest (kJ/mol)
1	H23-O1-N2-C3 -47°; O1-N2-C3-C4 -63°; N9-C10-C11-F12 -61°; hydrogen bond O1-H···N15 2.26 Å	0.0
2	H23-O1-N2-C3 -45°; O1-N2-C3-C4 -64°; N9-C10-C11-F12 178°; hydrogen bond O1-H···N15 2.23 Å	3.2
3	H23-O1-N2-C3 129°; O1-N2-C3-C4 -65°; N9-C10-C11-F12 177°	7.2
4	H23-O1-N2-C3 123°; O1-N2-C3-C4 57°; N9-C10-C11-F12 -60°	15.5
5	H23-O1-N2-C3 -48°; O1-N2-C3-C4 -63°; N9-C10-C11-F12 -63°; hydrogen bond O1-H···N15 2.27 Å	25.5

CC(=O)OCNCS:

conformer	shape	energy above the lowest (kJ/mol)
1	C1-C2-O4-C5 179°; C2-O4-C5-N6 -71°; O4-C5-N6-C7 -59°; C5-N6-C7-S8 -70°; N6-C7-S8-H17 -61°	0.0
2	C1-C2-O4-C5 -180°; C2-O4-C5-N6 72°; O4-C5-N6-C7 55°; C5-N6-C7-S8 65°; N6-C7-S8-H17 -89°	3.7
3	C1-C2-O4-C5 -180°; C2-O4-C5-N6 -178°; O4-C5-N6-C7 62°; C5-N6-C7-S8 -179°; N6-C7-S8-H17 -60°	6.9
4	C1-C2-O4-C5 -178°; C2-O4-C5-N6 69°; O4-C5-N6-C7 145°; C5-N6-C7-S8 59°; N6-C7-S8-H17 68°	8.2
5	C1-C2-O4-C5 -179°; C2-O4-C5-N6 178°; O4-C5-N6-C7 -62°; C5-N6-C7-S8 -178°; N6-C7-S8-H17 -87°	12.9

C=C/C=C(\C(=O)OC)C(=O)P(C)C:

conformer	shape	energy above the lowest (kJ/mol)
1	C1-C2-C3-C4 179°; C3-C4-C5-O6 29°; C4-C5-O7-C8 -178°; C3-C4-C9-O10 25°; C4-C9-P11-C12 143°	0.0
2	C1-C2-C3-C4 -179°; C3-C4-C5-O6 -42°; C4-C5-O7-C8 177°; C3-C4-C9-O10 149°; C4-C9-P11-C12 -169°	0.1
3	C1-C2-C3-C4 -179°; C3-C4-C5-O6 132°; C4-C5-O7-C8 -180°; C3-C4-C9-O10 17°; C4-C9-P11-C12 180°	4.1
4	C1-C2-C3-C4 180°; C3-C4-C5-O6 -119°; C4-C5-O7-C8 179°; C3-C4-C9-O10 -155°; C4-C9-P11-C12 68°	4.4
5	C1-C2-C3-C4 178°; C3-C4-C5-O6 75°; C4-C5-O7-C8 -176°; C3-C4-C9-O10 172°; C4-C9-P11-C12 -176°	4.9

CN(/C=C\[Si](C)(C)C)Cc1ccc([N+](=O)[O-])cc1:

conformer	shape	energy above the lowest (kJ/mol)
1	C1-N2-C3-C4 169°; C3-C4-Si5-C6 179°; C1-N2-C9-C10 -67°; N2-C9-C10-C11 -33°; C12-C13-N14-O15 -179°	0.0
2	C1-N2-C3-C4 4°; C3-C4-Si5-C6 -68°; C1-N2-C9-C10 -65°; N2-C9-C10-C11 -35°; C12-C13-N14-O15 180°	0.0
3	C1-N2-C3-C4 3°; C3-C4-Si5-C6 171°; C1-N2-C9-C10 -67°; N2-C9-C10-C11 152°; C12-C13-N14-O15 1°	0.1
4	C1-N2-C3-C4 -174°; C3-C4-Si5-C6 -61°; C1-N2-C9-C10 -92°; N2-C9-C10-C11 -2°; C12-C13-N14-O15 -180°	3.6
5	C1-N2-C3-C4 2°; C3-C4-Si5-C6 -173°; C1-N2-C9-C10 -73°; N2-C9-C10-C11 152°; C12-C13-N14-O15 -180°	4.0